**Effects of one substituent (calculated, gas phase, 298.15 K, from a machine-learned potential, ±0.6 kcal/mol)**

Bond dissociation enthalpy:

substituent: molecule | product | bond dissociation enthalpy (kcal/mol)
4-pyridyl: N#CC(Cc1ccncc1)C1CCC1 | N#CC([CH]c1ccncc1)C1CCC1 + [H] | 90.9
trifluoromethyl: N#CC(CC(F)(F)F)C1CCC1 | N#CC([CH]C(F)(F)F)C1CCC1 + [H] | 102.5
ethyl: CCCC(C#N)C1CCC1 | CC[CH]C(C#N)C1CCC1 + [H] | 100.5
methylsulfonyl: CS(=O)(=O)CC(C#N)C1CCC1 | CS(=O)(=O)[CH]C(C#N)C1CCC1 + [H] | 101.5
phenyl: N#CC(Cc1ccccc1)C1CCC1 | N#CC([CH]c1ccccc1)C1CCC1 + [H] | 91.1
H: CC(C#N)C1CCC1 | [CH2]C(C#N)C1CCC1 + [H] | 103.1

mercapto: OCc1cccc2cc(S)[nH]c12 | OCc1cccc2c1[N]C(S)=C2 + [H] | 92.4
acetyl: CC(=O)c1cc2cccc(CO)c2[nH]1 | CC(=O)C1=Cc2cccc(CO)c2[N]1 + [H] | 96.3
aminomethyl: NCc1cc2cccc(CO)c2[nH]1 | NCC1=Cc2cccc(CO)c2[N]1 + [H] | 94.2
benzyl: OCc1cccc2cc(Cc3ccccc3)[nH]c12 | OCc1cccc2c1[N]C(Cc1ccccc1)=C2 + [H] | 93.4
ethynyl: C#Cc1cc2cccc(CO)c2[nH]1 | C#CC1=Cc2cccc(CO)c2[N]1 + [H] | 95.2
cyano: N#Cc1cc2cccc(CO)c2[nH]1 | N#CC1=Cc2cccc(CO)c2[N]1 + [H] | 95.5
dimethylamino: CN(C)c1cc2cccc(CO)c2[nH]1 | CN(C)C1=Cc2cccc(CO)c2[N]1 + [H] | 81.4
carboxy: O=C(O)c1cc2cccc(CO)c2[nH]1 | O=C(O)C1=Cc2cccc(CO)c2[N]1 + [H] | 97.5
cyclopropyl: OCc1cccc2cc(C3CC3)[nH]c12 | OCc1cccc2c1[N]C(C1CC1)=C2 + [H] | 91.8
methylthio: CSc1cc2cccc(CO)c2[nH]1 | CSC1=Cc2cccc(CO)c2[N]1 + [H] | 92.2
vinyl: C=Cc1cc2cccc(CO)c2[nH]1 | C=CC1=Cc2cccc(CO)c2[N]1 + [H] | 94.8
phenyl: OCc1cccc2cc(-c3ccccc3)[nH]c12 | OCc1cccc2c1[N]C(c1ccccc1)=C2 + [H] | 92.6

Hydrogenation of the C=C bond with [H][H]:

substituent: molecule | product | reaction enthalpy (kcal/mol)
chloro: C=Cc1cccc(Cl)c1 | CCc1cccc(Cl)c1 | -28.5
4-chlorophenyl: C=Cc1cccc(-c2ccc(Cl)cc2)c1 | CCc1cccc(-c2ccc(Cl)cc2)c1 | -28.3
2-oxopropyl: C=Cc1cccc(CC(C)=O)c1 | CCc1cccc(CC(C)=O)c1 | -28.4
nitro: C=Cc1cccc([N+](=O)[O-])c1 | CCc1cccc([N+](=O)[O-])c1 | -28.7
4-methoxyphenyl: C=Cc1cccc(-c2ccc(OC)cc2)c1 | CCc1cccc(-c2ccc(OC)cc2)c1 | -28.2
4-(trifluoromethyl)phenyl: C=Cc1cccc(-c2ccc(C(F)(F)F)cc2)c1 | CCc1cccc(-c2ccc(C(F)(F)F)cc2)c1 | -28.4
dimethylamino: C=Cc1cccc(N(C)C)c1 | CCc1cccc(N(C)C)c1 | -28.1
cyclopropyl: C=Cc1cccc(C2CC2)c1 | CCc1cccc(C2CC2)c1 | -28.2
mercapto: C=Cc1cccc(S)c1 | CCc1cccc(S)c1 | -28.4
4-pyridyl: C=Cc1cccc(-c2ccncc2)c1 | CCc1cccc(-c2ccncc2)c1 | -28.4
methoxymethyl: C=Cc1cccc(COC)c1 | CCc1cccc(COC)c1 | -28.3
fluoro: C=Cc1cccc(F)c1 | CCc1cccc(F)c1 | -28.5